**Enthalpies of isomers, calculated (isolated molecules, 298.15 K)**

C13H25NO (±0.7 kcal/mol)

isomer,enthalpy above the lowest of these (kcal/mol)
CO[C@@H]1C[C@@H](C(C)C)CC[C@@H]2NCC[C@H]21,34.6
CC(C)N1CCCC[C@@H]2CCOCC[C@H]21,42.8
CCO[C@@H]1CNC[C@]2(CC)CCCC[C@@H]12,27.6
CN(C)[C@@H]1CCC[C@H]2OCCC[C@@H]2CC1,41.8
C1CCCC(CO[C@@H]2CCNC2)CCC1,43.0
CCO[C@@H]1NCC[C@H]2CCCCCC[C@@H]21,32.2
CO[C@@H]1CCC[C@@H]2CNC[C@@]21C(C)(C)C,38.7
CN[C@@H]1C[C@H](CO)[C@@H]2CCCCC[C@H]2C1,25.0
CCC(C)(C)[C@@H]1CCC[C@H](NC(C)=O)C1,0.0
C1CC[C@@H](CCC[C@H]2CCCNC2)OC1,32.1
CC(C)(C)[C@@H]1CCN(C(C)(C)C)C(=O)C1,7.2
CO[C@@H]1CCC[C@]2(C(C)(C)C)NCC[C@H]12,32.3

C6H10BrFO (±0.4 kcal/mol)

isomer,enthalpy above the lowest of these (kcal/mol)
CC(=O)CC[C@@H](Br)CF,0.0
FCCC[C@@H](Br)[C@@H]1CO1,29.5

C7H12BrFO (±0.2 kcal/mol)

isomer,enthalpy above the lowest of these (kcal/mol)
C[C@@H]1C[C@H](F)[C@@H](Br)C[C@@H]1O,0.5
C[C@@H]1C[C@@H](F)[C@H](Br)C[C@H]1O,0.0
C[C@@H]1C[C@@H](F)[C@@H](Br)C[C@H]1O,1.0
C[C@@H]1C[C@@H](F)[C@@H](Br)C[C@@H]1O,0.2

C10H14O (±0.2 kcal/mol)

isomer,enthalpy above the lowest of these (kcal/mol)
CC(=O)C[C@H]1C=C[C@H](C)C=C1,0.0
CC(=O)C[C@H]1C=C[C@@H](C)C=C1,0.0

C7H7NO5 (±0.6 kcal/mol)

isomer,enthalpy above the lowest of these (kcal/mol)
COC(=O)c1cc(OC(C)=O)on1,46.6
N#CCC(=O)OC(=O)CCC(=O)O,0.0
O=C(O)[C@@H](C[N+](=O)[O-])c1ccco1,79.8
O=C(O)C(Nc1ccco1)C(=O)O,11.9
CC(=O)Oc1coc(OC(C)=O)n1,19.6

C16H23N3O2S3 (±1 kcal/mol)

isomer,enthalpy above the lowest of these (kcal/mol)
CS/C(=N/c1ccc(SC)cn1)[C@@]1(S)CO[C@H]2CC[C@H](O)NC[C@H]21,0.0
NS(=O)(=O)c1ccnnc1/C=C/[C@@H]1CCC[C@H]2CCCSC[C@H]2S1,14.8

C13H25ClO2SSi (±0.3 kcal/mol)

isomer,enthalpy above the lowest of these (kcal/mol)
COCC[Si](C)(C)[C@@]1(Cl)CCCSC[C@H](C=O)C1,0.3
COCC[Si](C)(C)[C@@]1(Cl)CCCSC[C@@H](C=O)C1,0.0

C11H9NO3 (±0.2 kcal/mol)

isomer,enthalpy above the lowest of these (kcal/mol)
N#Cc1ccc([C@@H]2C(=O)OC[C@H]2O)cc1,0.6
N#Cc1ccc([C@@H]2C(=O)OC[C@@H]2O)cc1,0.0